# Computed electron affinities of radicals (gas phase, 298.15 K, machine-learned potential, ±1.9 kJ/mol)

| radical | anion | electron affinity (kJ/mol) |
| --- | --- | --- |
| CN1CCN([O])CC1 | CN1CCN([O-])CC1 | 61.6 |
| N#C[N]c1nnno1 | N#C[N-]c1nnno1 | 428.0 |